## Geometry (computed, isolated molecules, Å, at the energy minimum)

11
C3H5NO2
H -2.3970 -0.8649 0.0888
H 0.8549 -0.1245 1.4726
C -1.3702 -0.6030 0.3933
C 0.8260 0.5652 -0.4500
O -1.0397 -0.7253 1.5502
C -0.4943 -0.1356 -0.7354
H -0.2700 -1.0218 -1.3387
H 2.2380 0.8164 0.9670
O 1.3282 1.2671 -1.3060
N 1.3992 0.3109 0.7462
H -1.0751 0.5154 -1.3881

Structure: NC(=O)CC=O

13
C4H5N3O
C 1.6164 -1.0064 0.3774
N 1.9574 -0.1910 -0.6585
N -2.2442 0.0484 0.9277
C -1.5038 0.6449 -0.0340
C -0.1150 0.1448 -0.1066
H -3.1954 0.3346 1.0557
O -1.9214 1.5125 -0.7822
H 0.8398 1.2845 -1.7649
H 2.3111 -1.6984 0.8198
N 0.3707 -0.8311 0.7380
H -1.8243 -0.6508 1.5126
H 2.8541 -0.1458 -1.1061
C 0.8545 0.5537 -0.9791

Structure: NC(=O)c1c[nH]cn1

14
C5H6O2S
C 0.4107 -0.1958 1.1974
C -0.9523 -0.4551 -2.3520
H -0.5534 0.4552 -2.7976
H 0.2476 1.4705 -0.2679
O -1.9541 -1.3691 -0.0893
C 1.8905 1.1162 2.9532
C 1.2253 0.5204 2.1450
H -1.7764 -0.8360 -2.9486
S -1.6170 -0.0780 -0.7277
H -0.1782 -1.2091 -2.2306
H 2.4813 1.6398 3.6632
H -0.2162 -0.9940 1.5758
O 1.0164 -0.5086 -0.0747
C -0.0242 0.4434 -0.0462

Structure: C#C[C@@H]1O[C@H]1[S@@](C)=O

26
C11H11N3O
O 1.7866 1.3108 1.7707
N 4.9575 1.0412 1.0057
H 0.9981 2.3295 -1.9930
H -0.7350 0.7587 -2.2658
C 0.3864 2.0857 -1.1339
C -0.9532 -3.5799 0.2379
H -2.5467 0.8709 -0.5066
C -2.1182 -1.7229 -0.7602
C -1.9288 -3.0944 -0.6252
C -1.5137 0.6672 -0.2162
N 3.1234 2.2645 0.1316
H -0.8069 -4.6450 0.3479
H 0.5881 -3.0574 1.6387
H -1.3348 1.1671 0.7342
C -0.5925 1.1892 -1.2805
H -0.0655 2.7954 0.8592
H 0.2563 -0.6252 1.3864
N 4.0606 1.5986 0.6260
C -0.1697 -2.6872 0.9624
H -2.5448 -3.7810 -1.1890
C -1.3370 -0.8226 -0.0388
C 1.8936 2.0347 0.8123
H 1.0798 3.7937 -0.0537
C 0.7592 2.7734 0.1537
H -2.8848 -1.3482 -1.4271
C -0.3578 -1.3169 0.8232

Structure: [N-]=[N+]=NC(=O)C/C=C\Cc1ccccc1

45
C15H25NO2S2
C -0.2571 0.4865 1.8720
H -2.9631 -0.5590 2.0852
H 2.9707 3.5714 -2.3503
H -3.1464 0.3142 -2.1177
C -1.2681 -1.6813 1.3370
S 0.0090 -2.0799 2.5937
N 3.0305 2.3376 -0.6703
H 4.7685 2.1411 0.5455
H -3.5477 -2.0274 -2.2728
H 3.4559 3.1340 1.2091
C -3.7647 -2.3034 1.0938
H 1.3493 1.4196 -2.4826
C 2.3802 -0.0276 -1.2105
H 2.7921 -1.0234 -1.2675
C 3.4843 3.5125 -1.3927
H -1.5868 -0.4893 -2.2920
H -5.0556 -2.2014 -0.5899
H 3.2504 4.4058 -0.8160
H 3.2867 1.3733 1.1595
C -3.1021 -1.6959 -1.3323
H -3.4426 -3.3322 0.9034
H 0.2519 1.3809 1.5192
H -2.3308 -2.4283 -1.0981
H -4.4915 -0.6350 -0.0569
C 3.6752 2.2397 0.6276
C 0.6455 -0.3759 2.7426
H 4.3000 0.9284 -1.6816
O 0.2976 -1.6170 -1.0913
H 1.6729 -0.3525 2.3872
O 1.4062 0.1273 -0.2040
H 2.5188 0.3364 -3.3981
C 0.3698 -0.7222 -0.2870
C 3.2603 1.1564 -1.4390
H -1.1405 0.7888 2.4365
C 2.2171 0.7763 -2.4604
S -1.9322 0.6406 -0.2038
C -2.6857 -1.6031 1.9229
C -4.1742 -1.6655 -0.2340
C -0.7305 -0.3842 0.7049
H 4.5691 3.4954 -1.5798
H -2.6643 -2.0782 2.9030
H 0.6206 -0.0663 3.7842
C -2.4373 -0.3555 -1.6256
H -1.2038 -2.4853 0.6073
H -4.6573 -2.3762 1.7194

Structure: CN(C)[C@@H]1C[C@@H]1OC(=O)[C@]12CCS[C@H]1CCCCCS2

45
C15H25NO2S2
C 2.5068 -0.5450 -0.5716
C -3.1848 2.3016 -0.9371
H -2.1509 4.7778 -1.1703
C 1.1061 -0.5622 1.3967
C 1.1306 -1.0051 -0.0776
H 0.1184 -4.6634 1.7368
H -0.6873 2.6474 -4.0963
H 0.8479 2.6442 -3.0914
H -3.0644 1.2214 -0.9049
H -2.8775 2.7124 0.0364
H 2.2797 -4.4552 0.5244
H 1.8858 -1.1303 1.9042
C -1.0281 2.4517 -1.9114
H 3.7785 1.0790 0.1364
S 1.6712 1.1738 1.3286
C 0.3526 -3.0125 3.0885
C -0.6855 -2.0605 2.4682
H -1.9327 4.6734 -2.9296
H -0.4970 2.7278 -0.9979
C 1.8070 -3.5916 0.9923
H 1.1656 -2.4364 3.5419
C -0.1983 2.3901 -3.1694
S 0.9054 -2.8003 -0.3706
H 2.5976 -0.6588 -1.6486
H -4.2348 2.5426 -1.0956
C -2.5116 4.2930 -2.0899
H -1.5359 -1.9714 3.1457
H 3.2473 -1.1954 -0.1035
H 1.5476 -4.7524 2.7462
N -2.3952 2.8463 -2.0319
C 0.9358 -4.0684 2.1506
H 0.0555 -0.1819 3.1835
C -0.1704 -0.6443 2.2178
O 0.3878 0.4183 -1.8461
C -0.0321 -0.3582 -0.8306
H -1.4131 0.5233 -2.9365
H -1.0716 -2.4770 1.5390
O -1.1910 -0.5249 -0.5576
C -0.6438 1.1376 -2.4956
H -0.9488 -0.0450 1.7491
H 2.4415 1.6054 -0.8995
H 2.6168 -2.9417 1.3257
C 2.7390 0.9019 -0.1274
H -0.1141 -3.5541 3.9126
H -3.5555 4.5668 -2.2338

Structure: CN(C)[C@@H]1C[C@H]1OC(=O)[C@@]12CCS[C@H]1CCCCCS2